Enthalpies of isomers, computed (gas phase, 298.15 K)

C7H7FO2S (±0.5 kcal/mol):

| isomer | relative enthalpy (kcal/mol) |
| --- | --- |
| O=C(O)[C@H](F)Cc1cccs1 | 0.0 |
| O=C(O)Cc1ccc(CF)s1 | 0.3 |
| O=C(Cc1cccs1)[C@H](O)F | 11.5 |
| O=C(CF)OCc1cccs1 | 12.8 |
| CC(=O)Oc1ccc(CF)s1 | 13.5 |
| CS(=O)(=O)c1ccc(F)cc1 | 14.3 |
| O=C(CF)[C@H](O)c1cccs1 | 20.6 |
| FCOC(=S)Cc1ccco1 | 33.9 |

C11H18BNO4S (±0.8 kcal/mol):

| isomer | relative enthalpy (kcal/mol) |
| --- | --- |
| O=C(O)[C@H]1CN[C@]2(B(O)O)[C@H](S)[C@@H]3CC[C@@H]3[C@H]2C1 | 0.0 |
| C=COB(O)[C@H](O)Cc1noc(C(C)(C)C)c1S | 44.6 |

C17H24FN2O3P (±0.3 kcal/mol):

| isomer | relative enthalpy (kcal/mol) |
| --- | --- |
| COC(=O)[C@H]1[C@H](P(C)C)[C@@H](NC(=O)Nc2ccccc2)CC[C@@H]1F | 0.0 |
| COC(=O)[C@H]1[C@H](P(C)C)[C@H](NC(=O)Nc2ccccc2)CC[C@@H]1F | 2.1 |
| COC(=O)[C@H]1[C@H](P(C)C)[C@@H](NC(=O)Nc2ccccc2)CC[C@H]1F | 3.0 |
| COC(=O)[C@H]1[C@@H](P(C)C)[C@H](NC(=O)Nc2ccccc2)CC[C@H]1F | 3.3 |